## Enthalpies of homolysis of CC(=O)OC1CCN(Cl)CC1 (calculated, gas phase, 298.15 K, some bonds left out, machine-learned potential, ±2 kJ/mol)

{"bond": "C-H", "radicals_formed": "CC(=O)OC1[CH]CN(Cl)CC1 + hydrogen atom, [H]", "enthalpy_of_homolysis_kj_per_mol": 423.5}
{"bond": "C-O", "radicals_formed": "acetyl radical, C[C]=O + [O]C1CCN(Cl)CC1", "enthalpy_of_homolysis_kj_per_mol": 423.5}
{"bond": "C-H", "radicals_formed": "CC(=O)O[C]1CCN(Cl)CC1 + hydrogen atom, [H]", "enthalpy_of_homolysis_kj_per_mol": 417.4}
{"bond": "C-H", "radicals_formed": "[CH2]C(=O)OC1CCN(Cl)CC1 + hydrogen atom, [H]", "enthalpy_of_homolysis_kj_per_mol": 412.1}
{"bond": "C-C", "radicals_formed": "methyl radical, [CH3] + O=[C]OC1CCN(Cl)CC1", "enthalpy_of_homolysis_kj_per_mol": 393.8}
{"bond": "C-O", "radicals_formed": "CC([O])=O + ClN1CC[CH]CC1", "enthalpy_of_homolysis_kj_per_mol": 378.8}
{"bond": "Cl-N", "radicals_formed": "CC(=O)OC1CC[N]CC1 + chlorine atom, [Cl]", "enthalpy_of_homolysis_kj_per_mol": 248.2}